Acidities, calculated (isolated molecules, 298.15 K, from a machine-learned potential, ±0.5 kcal/mol)

CC(=O)C1CCNCC1:

ion formed: atom | deprotonation enthalpy (kcal/mol)
CC(=O)[C-]1CCNCC1: C | 365.7
[CH2-]C(=O)C1CCNCC1: C | 365.8
CC(=O)C1CC[N-]CC1: N | 384.0

CC(=O)N1CCCCC1:

[CH2-]C(=O)N1CCCCC1: C | 375.9

CC(C)C1CCNCC1:

CC(C)C1CC[N-]CC1: N | 390.0